Geometry (computed, isolated molecules, Å, at the energy minimum):

30
C9H19NS
C 0.54 1.45 1.29
C -0.57 -1.34 -3.50
H 1.18 2.33 1.40
C -0.67 -1.14 -0.74
H -1.48 -1.78 2.13
H 1.35 0.58 -0.51
C -0.78 0.39 -0.67
S 0.43 -1.73 -2.06
H -1.08 0.73 -1.66
H -0.68 -0.26 -3.64
H -1.55 -1.80 -3.43
H -0.35 3.09 -0.75
H -0.45 1.76 1.64
N -0.80 -1.15 1.72
H 1.41 3.05 -0.72
C 1.11 0.36 2.19
C 0.52 2.48 -0.99
H -1.66 -1.54 -0.96
H 0.54 2.31 -2.06
H -1.61 0.63 0.00
H -0.33 -2.84 0.52
C 0.11 -0.65 2.74
H 0.92 -1.63 0.62
H -0.51 -0.17 3.50
C -0.16 -1.77 0.56
H 1.58 0.83 3.06
H 0.67 -1.46 3.24
H -0.05 -1.75 -4.37
C 0.47 1.16 -0.22
H 1.92 -0.15 1.67
SMILES: CS[C@H]1CNCCC[C@H](C)C1

30
C9H19NS
H 1.40 1.39 2.02
H -2.59 -0.03 0.18
H 1.22 2.59 -0.77
H 1.00 -2.00 -0.49
C -0.57 1.58 1.12
S -1.22 -1.89 -1.24
H 1.11 -0.36 -2.21
H 0.33 -3.39 -2.30
H -0.91 1.76 0.10
C 1.72 1.95 -0.03
H 2.70 2.38 0.17
C -0.91 0.15 1.55
H -0.27 -1.89 1.51
H -1.22 -3.28 -3.15
H -1.18 2.24 1.75
N 1.95 0.60 -0.55
H -0.03 -2.00 -3.35
C 0.90 2.00 1.26
H -0.79 0.12 2.64
H 1.04 -0.73 1.45
C 0.81 -0.01 -1.22
C 0.05 -0.94 1.05
H 2.74 0.64 -1.18
H -2.65 -1.15 1.54
C -0.44 -2.71 -2.64
H 0.01 0.72 -1.39
C -2.38 -0.14 1.25
H -3.02 0.56 1.79
H 0.95 3.03 1.61
C 0.26 -1.20 -0.44
SMILES: CS[C@H]1CNCCC[C@@H](C)C1

31
C10H13F3N2O2S
C -1.21 -1.63 -1.77
O 0.24 -1.27 0.07
H 0.22 0.68 -1.75
H -1.47 1.12 -1.54
H -1.75 -0.72 0.11
F 1.29 2.98 -0.98
H 1.40 -1.05 1.71
H 3.03 3.10 3.14
F 0.22 3.86 0.67
S 1.27 1.66 2.58
C -0.89 -0.72 -0.59
C -1.57 -3.01 -1.33
C 0.12 2.97 -0.32
H -0.34 -1.66 -2.42
H 0.27 -3.97 -0.43
C 0.91 0.91 0.96
H -0.30 -0.59 1.94
C 0.55 -0.55 1.25
H -2.05 -1.21 -2.33
O -2.75 -4.75 -0.96
C -0.60 0.70 -1.03
N -2.77 -3.48 -1.47
H 1.83 0.93 0.37
C 2.72 2.65 2.20
H 3.53 2.02 1.82
H 2.49 3.43 1.48
H -1.09 1.69 0.82
C -0.22 1.57 0.17
F -0.81 3.43 -1.16
C -0.77 -4.01 -0.71
N -1.50 -5.06 -0.49
SMILES: CS[C@H]1CO[C@H](Cc2cnon2)C[C@@H]1C(F)(F)F

31
C10H13F3N2O2S
C 0.25 0.00 -1.51
C -0.03 -1.41 -0.95
H 0.00 2.06 -0.87
F -1.85 0.27 -2.64
C 2.53 -2.41 -1.11
H 1.29 0.06 -1.82
H -2.15 1.00 -0.28
O -1.33 -0.48 0.88
H -2.32 1.55 2.08
H -1.44 2.81 1.21
F -0.22 -0.64 -3.72
N 1.26 0.88 3.94
H -2.18 -1.28 -0.82
H -0.09 -2.13 -1.76
H 0.85 1.02 0.26
C -1.32 -1.45 -0.16
C -0.51 0.28 -2.79
H 2.14 -3.20 -1.75
F -0.19 1.47 -3.29
C 0.22 0.54 3.25
C -1.28 0.84 0.36
H -1.44 -2.42 0.32
H 2.84 -1.56 -1.72
C -1.39 1.78 1.56
O 1.48 2.21 3.65
N 0.54 2.67 2.76
S 1.33 -1.94 0.14
C -0.24 1.66 2.50
C 0.01 1.07 -0.43
H 3.40 -2.78 -0.57
H -0.17 -0.47 3.27
SMILES: CS[C@H]1CO[C@@H](Cc2cnon2)C[C@@H]1C(F)(F)F